**Computed deprotonation enthalpies (isolated molecules, 298.15 K, ±2 kJ/mol)**

**Nc1cccnc1C(=O)Nc1nncc2c1CCCCC2**

| ion formed | atom | deprotonation enthalpy (kJ/mol) |
| --- | --- | --- |
| Nc1cccnc1C(=O)[N-]c1nncc2c1CCCCC2 | N | 1450.4 |
| [NH-]c1cccnc1C(=O)Nc1nncc2c1CCCCC2 | N | 1465.4 |

**C=CC(N)C(=O)NC**

| ion formed | atom | deprotonation enthalpy (kJ/mol) |
| --- | --- | --- |
| C=CC(N)C(=O)[N-]C | N | 1491.2 |
| C=C[C-](N)C(=O)NC | C | 1502.2 |
| C=CC([NH-])C(=O)NC | N | 1574.2 |